# Calculated reaction thermochemistry (isolated molecules, 298.15 K, ±0.8 kcal/mol)

reaction                                                                                                         heat of reaction (kcal/mol)
COC(=O)NCCO + toluene, Cc1ccccc1 ⇌ O=C(NCCO)OCc1ccccc1 + methane, C                                              -4.4
O=C(NCCO)OCc1ccc([N+](=O)[O-])cc1 + water, O ⇌ O=C(NCCO)OCc1ccccc1 + nitric acid, O[N+](=O)[O-]                  30.1
CC(C)(C)c1cc(C(=O)CC=O)cc([N+](=O)[O-])c1 + water, O ⇌ CC(C)(C)c1cccc(C(=O)CC=O)c1 + nitric acid, O[N+](=O)[O-]  29.7
CC(C)(C)c1ccc([N+](=O)[O-])c(C(=O)CC=O)c1 + water, O ⇌ CC(C)(C)c1cccc(C(=O)CC=O)c1 + nitric acid, O[N+](=O)[O-]  24.9
O=C(CB(O)O)N=CC(F)(F)Cl + hydrogen chloride, Cl ⇌ O=C(CB(O)O)N=CC(F)F + chlorine, ClCl                           27.4
CCB(O)O + O=CN=CC(F)F ⇌ O=C(CB(O)O)N=CC(F)F + methane, C                                                         -17.9
NC(=O)c1cnc(C(F)(F)F)c(Cl)n1 + hydrogen chloride, Cl ⇌ NC(=O)c1cnc(C(F)(F)F)cn1 + chlorine, ClCl                 26.8
Cc1cnc(C(F)(F)F)cn1 + formamide, NC=O ⇌ NC(=O)c1cnc(C(F)(F)F)cn1 + methane, C                                    -7.4
CC(=O)NC1CC(Br)(c2ccc(F)cc2)C1Br ⇌ CC(=O)NC1C=C(c2ccc(F)cc2)C1 + bromine, BrBr                                   29.8
ethane, CC + O=CNC1C=C(c2ccc(F)cc2)C1 ⇌ CC(=O)NC1C=C(c2ccc(F)cc2)C1 + methane, C                                 -8.8
CCOC(F)(F)F + COCO ⇌ COC(O)COC(F)(F)F + methane, C                                                               -5.4
COC(C)O + COC(F)(F)F ⇌ COC(O)COC(F)(F)F + methane, C                                                             -2.9
CC(C)(O)CN=C=N ⇌ C=C(C)CN=C=N + water, O                                                                         15.7
CC(C)CN=C=N ⇌ C=C(C)CN=C=N + hydrogen, [H][H]                                                                    29.7
CC(C)(Cl)COc1cccc(Cl)c1 + hydrogen chloride, Cl ⇌ CC(C)COc1cccc(Cl)c1 + chlorine, ClCl                           32.6
isobutane, CC(C)C + COc1cccc(Cl)c1 ⇌ CC(C)COc1cccc(Cl)c1 + methane, C                                            -6.0